## Calculated electron affinities of radicals (gas phase, 298.15 K, from a machine-learned potential, ±2 kJ/mol)

{"radical": "C=CCCC([O])c1ccc(C(F)(F)F)cc1", "anion": "C=CCCC([O-])c1ccc(C(F)(F)F)cc1", "electron_affinity_kj_per_mol": 259}
{"radical": "CC#CC(O)[CH]C(=O)O", "anion": "CC#CC(O)[CH-]C(=O)O", "electron_affinity_kj_per_mol": 216}
{"radical": "CC#CC(O)CC([O])=O", "anion": "CC#CC(O)CC(=O)[O-]", "electron_affinity_kj_per_mol": 383}